Relaxed molecules, calculated positions (nm). Atoms in the order of the SMILES, hydrogens last

Positions:
F1 -0.4080 -0.1058 -0.0041
C2 -0.3205 -0.0252 0.0577
F3 -0.3739 0.0978 0.0559
F4 -0.3140 -0.0638 0.1852
C5 -0.1882 -0.0271 -0.0107
C6 -0.0757 -0.0617 0.0511
C7 0.0580 -0.0614 -0.0121
C8 0.0876 0.0162 -0.1368
C9 0.1404 0.0647 -0.0051
C10 0.2860 0.0546 0.0241
F11 0.3413 -0.0541 -0.0314
F12 0.3529 0.1609 -0.0221
F13 0.3094 0.0478 0.1557
H14 -0.1912 0.0019 -0.1148
H15 -0.0797 -0.0917 0.1551
H16 0.1146 -0.1527 0.0009
H17 0.0088 0.0747 -0.1815
H18 0.1582 -0.0271 -0.2059
H19 0.0943 0.1519 0.0389

SMILES: FC(F)(F)/C=C/[C@H]1C[C@@H]1C(F)(F)F

Positions:
C1 -0.1773 0.2589 0.0047
C2 -0.1741 0.1336 0.0500
C3 -0.0498 0.0637 0.0952
C4 -0.0128 -0.0490 0.0004
N5 0.0311 -0.0045 -0.1327
C6 0.1570 -0.0551 -0.1244
O7 0.2517 -0.0566 -0.1983
C8 0.1273 -0.1109 0.0177
C9 0.1368 -0.2603 0.0262
O10 0.0413 -0.3336 0.0345
H11 -0.0876 0.3195 0.0012
H12 -0.2695 0.3042 -0.0288
H13 -0.2658 0.0756 0.0523
H14 -0.0644 0.0210 0.1946
H15 0.0331 0.1347 0.1008
H16 -0.0912 -0.1246 -0.0044
H17 -0.0150 0.0484 -0.2049
H18 0.1902 -0.0641 0.0935
H19 0.2393 -0.3007 0.0225

SMILES: C=CC[C@H]1NC(=O)[C@@H]1C=O

Positions:
C1 -0.2847 -0.1457 0.1198
C2 -0.1690 -0.2002 0.0826
C3 -0.0347 -0.1588 0.1341
C4 0.0616 -0.1190 0.0220
C5 0.0123 -0.0040 -0.0659
C6 0.1116 0.0208 -0.1789
C7 0.0595 0.1056 -0.2912
O8 -0.0545 0.1442 -0.3021
C9 -0.0200 0.1231 0.0140
C10 0.0860 0.1714 0.1108
O11 0.2030 0.2095 0.0385
H12 -0.3789 -0.1794 0.0791
H13 -0.2879 -0.0657 0.1927
H14 -0.1697 -0.2799 0.0088
H15 -0.0473 -0.0771 0.2054
H16 0.0097 -0.2421 0.1893
H17 0.1589 -0.0939 0.0649
H18 0.0782 -0.2062 -0.0420
H19 -0.0818 -0.0350 -0.1122
H20 0.1415 -0.0741 -0.2249
H21 0.2036 0.0668 -0.1423
H22 0.1340 0.1307 -0.3690
H23 -0.1107 0.1055 0.0721
H24 -0.0435 0.2038 -0.0555
H25 0.0466 0.2571 0.1661
H26 0.1109 0.0934 0.1834
H27 0.2649 0.2488 0.1003

SMILES: C=CCC[C@H](CC=O)CCO

Positions:
C1 0.0121 -0.4964 0.2526
O2 0.0123 -0.3684 0.1881
C3 -0.1084 -0.3263 0.1495
O4 -0.2110 -0.3880 0.1662
C5 -0.1029 -0.1955 0.0839
C6 -0.0011 -0.1077 0.0532
C7 -0.0653 0.0005 -0.0109
C8 -0.0055 0.1228 -0.0652
C9 -0.0832 0.2158 -0.1348
C10 -0.0268 0.3313 -0.1863
C11 0.1095 0.3576 -0.1699
N12 0.1675 0.4709 -0.2274
C13 0.1875 0.2650 -0.1006
C14 0.1304 0.1496 -0.0491
N15 -0.1974 -0.0206 -0.0185
N16 -0.2171 -0.1391 0.0391
H17 -0.0257 -0.5724 0.1848
H18 -0.0502 -0.4935 0.3416
H19 0.1154 -0.5158 0.2786
H20 0.1033 -0.1216 0.0743
H21 -0.1885 0.1964 -0.1483
H22 -0.0884 0.4017 -0.2406
H23 0.2522 0.5014 -0.1823
H24 0.1038 0.5475 -0.2411
H25 0.2934 0.2832 -0.0876
H26 0.1932 0.0797 0.0046
H27 -0.3093 -0.1785 0.0464

SMILES: COC(=O)c1cc(-c2ccc(N)cc2)n[nH]1

Positions:
N1 -0.0591 0.2151 0.0771
Si2 -0.1851 0.1162 0.0162
C3 -0.1085 0.0044 -0.1138
C4 0.0078 -0.0697 -0.0560
C5 0.1398 -0.0330 -0.0557
C6 0.2231 -0.1236 0.0157
C7 0.1531 -0.2278 0.0692
S8 -0.0140 -0.2158 0.0328
H9 0.0247 0.1705 0.1108
H10 -0.0810 0.2961 0.1327
H11 -0.2876 0.2053 -0.0417
H12 -0.2513 0.0287 0.1158
H13 -0.0740 0.0658 -0.1970
H14 -0.1838 -0.0645 -0.1526
H15 0.1755 0.0558 -0.1060
H16 0.3300 -0.1123 0.0260
H17 0.1903 -0.3110 0.1265

SMILES: N[SiH2]Cc1cccs1

Positions:
O1 -0.2840 0.0454 0.0002
C2 -0.1980 0.1288 0.0166
O3 -0.2265 0.2565 0.0444
C4 -0.0503 0.1035 0.0049
C5 -0.0116 -0.0321 0.0639
O6 -0.0498 -0.0234 0.1993
O7 -0.0815 -0.1375 0.0005
C8 0.1365 -0.0610 0.0478
B9 0.1864 -0.0797 -0.1014
O10 0.3132 -0.0408 -0.1322
O11 0.1080 -0.1342 -0.1982
H12 -0.3230 0.2632 0.0468
H13 -0.0251 0.1052 -0.1012
H14 0.0047 0.1827 0.0549
H15 -0.0321 -0.1087 0.2398
H16 -0.1746 -0.1107 -0.0022
H17 0.1567 -0.1546 0.1011
H18 0.1937 0.0165 0.0986
H19 0.3347 -0.0610 -0.2236
H20 0.0223 -0.1584 -0.1605

SMILES: O=C(O)CC(O)(O)CB(O)O